Conformers of CC(=O)[C@@]1(Cl)CCC[C@@H]2[C@H](N(C)C)CC[C@]23CSCC[C@@H]31, calculated (isolated molecules, atoms numbered as in the SMILES, hydrogens last, machine-learned potential, ±0.1 kcal/mol)

| conformer | shape | energy above the lowest (kcal/mol) |
| --- | --- | --- |
| 1 | C1-C2-C4-Cl5 -56°; C9-C10-N11-C12 -149°; C15 on C16 axial; C9 on C16 equatorial; C4 on C21 axial | 0.00 |
| 2 | C1-C2-C4-Cl5 -67°; C9-C10-N11-C12 160° | 0.20 |
| 3 | C1-C2-C4-Cl5 54°; C9-C10-N11-C12 172° | 1.10 |
| 4 | C1-C2-C4-Cl5 -64°; C9-C10-N11-C12 93° | 1.49 |